Acidities, calculated (isolated molecules, 298.15 K, from a machine-learned potential, ±2 kJ/mol)

CC(=O)CCC(O)(O)O:

ion formed: atom, deprotonation enthalpy (kJ/mol)
- CC(=O)[CH-]CC(O)(O)O: C, 1452
- CC(=O)CCC([O-])(O)O: O, 1471

COC(CB(O)O)OC:

- COC(CB([O-])O)OC: O, 1503